# Proton affinity by substituent (computed, gas phase, 298.15 K, from a machine-learned potential, ±2 kJ/mol)

substituent: molecule; product; proton affinity (kJ/mol)
hydroxy: Cc1cccc(NC(=O)CO)c1; Cc1cccc(NC(=[OH+])CO)c1; 891
nitro: Cc1cccc(NC(=O)C[N+](=O)[O-])c1; Cc1cccc(NC(=[OH+])C[N+](=O)[O-])c1; 853
methylthio: CSCC(=O)Nc1cccc(C)c1; CSCC(=[OH+])Nc1cccc(C)c1; 902
formyl: Cc1cccc(NC(=O)CC=O)c1; Cc1cccc(NC(=[OH+])CC=O)c1; 895
aminomethyl: Cc1cccc(NC(=O)CCN)c1; Cc1cccc(NC(=[OH+])CCN)c1; 955
phenyl: Cc1cccc(NC(=O)Cc2ccccc2)c1; Cc1cccc(NC(=[OH+])Cc2ccccc2)c1; 911
cyano: Cc1cccc(NC(=O)CC#N)c1; Cc1cccc(NC(=[OH+])CC#N)c1; 861
cyclopropyl: Cc1cccc(NC(=O)CC2CC2)c1; Cc1cccc(NC(=[OH+])CC2CC2)c1; 914